**Geometry (computed, isolated molecules, Å, at the energy minimum)**

24
C8H13NO2
H -3.128 -0.489 -0.126
H 0.241 0.418 1.802
O -1.123 -2.114 -1.026
H -2.403 -1.181 1.320
C -1.696 0.851 0.904
H -2.045 1.120 1.902
H 2.316 -0.896 1.214
H 2.383 1.164 -0.341
H 1.089 -1.334 -1.547
C 1.317 -0.691 -0.698
C 2.081 0.532 -1.177
C -0.175 0.718 0.836
H 1.476 1.128 -1.858
O -1.516 2.673 -0.671
C -2.210 1.913 -0.043
N 0.014 -0.314 -0.167
C -2.217 -0.524 0.471
H -3.311 1.951 -0.136
H 1.550 -2.382 0.625
C -1.075 -1.108 -0.345
H 0.283 1.654 0.525
C 2.107 -1.495 0.327
H 3.059 -1.812 -0.095
H 2.984 0.219 -1.697
SMILES: CC(C)N1C[C@@H](C=O)CC1=O

21
C6H11NO2S
C -1.235 -0.682 -0.312
H -0.505 2.300 3.180
H 0.509 -2.284 -1.193
C 1.945 -0.839 -1.888
C -1.299 1.919 2.546
H -1.810 2.739 2.041
O -0.203 -0.346 -1.068
O 0.405 0.551 1.598
H -2.683 0.328 0.886
N 2.559 -0.826 -0.568
H 1.916 0.139 -2.384
H 2.504 -1.519 -2.533
C -1.707 0.522 0.448
H 3.483 -0.421 -0.605
H 0.065 -1.519 -2.738
H 2.006 -0.266 0.070
H -1.804 1.370 -0.236
H -2.041 1.404 3.157
C 0.539 -1.363 -1.770
C -0.734 0.952 1.541
S -1.909 -2.159 -0.175
SMILES: CC(=O)CC(=S)OCCN

26
C11H13NO
H 4.241 -1.501 -0.053
H 3.575 -2.613 -1.242
C -1.695 0.479 0.249
C -2.369 1.257 -0.866
H 0.360 1.775 -0.947
H -1.955 1.031 -1.844
C 1.271 -1.859 -0.048
O -1.689 3.517 -1.335
C 2.231 -1.045 -0.648
H -2.176 -1.192 2.681
C -2.229 2.735 -0.590
C 0.008 -1.370 0.258
H -2.644 3.060 0.379
H -0.654 -0.302 2.478
H 2.605 0.914 -1.437
H -2.010 0.404 3.385
H 4.086 -0.996 -1.732
C 1.880 0.268 -0.958
C 0.611 0.758 -0.674
C -1.740 -0.205 2.524
H -0.724 -2.023 0.714
N -2.338 0.399 1.348
C -0.335 -0.051 -0.043
H -3.432 1.017 -0.838
C 3.609 -1.568 -0.939
H 1.513 -2.889 0.179
SMILES: C/N=C(/CC=O)c1ccc(C)cc1

16
C2H7BN2O3S
H 1.280 -0.101 3.698
H -2.434 -0.589 -0.629
O 2.537 -0.820 1.734
S 2.247 -0.768 -1.312
H -2.650 0.051 -2.278
C -2.441 0.312 -1.242
N -0.173 0.150 -1.593
O -1.192 0.997 -1.141
B 1.324 -0.242 1.773
H 0.154 0.410 -2.513
O 0.725 0.110 2.945
N 0.524 0.064 0.592
H 2.813 -0.983 0.814
C 0.829 -0.144 -0.702
H -3.185 1.014 -0.877
H -0.357 0.538 0.733
SMILES: CONC(=S)NB(O)O

22
C8H10FNOS
C -0.747 0.612 0.313
H -0.810 -0.676 2.621
C 1.637 -0.047 0.135
C 0.578 0.781 -0.461
C -1.280 -0.812 0.230
N -0.748 0.314 2.761
C 0.404 0.467 -1.952
H 0.869 1.826 -0.353
F 3.407 -1.464 1.142
H -0.554 -1.525 0.629
H -0.518 0.654 3.677
S -1.684 -1.285 -1.466
C -0.070 -0.954 -2.207
H -0.195 -1.135 -3.274
H 0.655 -1.675 -1.827
C -0.546 1.165 1.720
C 2.486 -0.740 0.621
H -0.318 1.171 -2.370
H 1.360 0.625 -2.456
O -0.243 2.331 1.885
H -1.472 1.280 -0.155
H -2.210 -0.912 0.789
SMILES: NC(=O)[C@@H]1CSCC[C@@H]1C#CF